## Geometry (computed, isolated molecules, Å, at the energy minimum)

43
C14H21NO5S2
H 1.796 4.853 -1.211
C 1.855 1.150 0.153
O 1.237 0.216 1.019
H 1.013 -3.635 0.500
C 0.881 1.653 -0.899
C -0.769 -4.229 1.513
C 0.791 -1.979 2.743
O -0.803 -6.513 1.031
O -1.692 -5.172 -0.426
S -2.290 -3.572 2.231
N -1.117 -5.406 0.622
H 0.767 4.954 -3.635
H 2.475 2.705 -1.825
H 2.188 1.978 0.777
S -3.990 -1.257 1.643
O 1.525 -1.343 -0.574
H -0.183 -4.672 2.312
C -0.263 4.567 -1.787
C 0.020 -3.225 0.685
C 1.389 2.789 -1.754
C 0.147 -1.857 1.358
H -1.319 -0.664 2.423
H 0.860 4.015 0.021
H -0.049 2.064 -3.188
H 1.754 -2.487 2.681
H 0.947 -0.993 3.175
C 1.001 4.124 -1.055
C 1.043 -1.006 0.475
H -0.493 5.619 -1.627
H 1.429 2.658 -3.941
O -0.234 1.193 -0.985
H -1.114 3.974 -1.446
C -1.233 -1.137 1.444
H 0.139 -2.543 3.410
C -2.427 -2.061 1.241
H -0.817 4.225 -3.885
H 2.717 0.710 -0.349
H -2.537 -2.350 0.196
C 0.714 2.840 -3.142
C 0.058 4.224 -3.238
H -0.459 -3.116 -0.286
H -3.661 -0.947 2.904
H -1.295 -0.344 0.697
SMILES: C[C@]1(C(=O)OCC(=O)C2CCCC2)C[C@H](S)S[C@@H]([N+](=O)[O-])C1

30
C12H15NOS
C -3.019 -0.823 1.969
N -1.633 0.013 0.156
H -1.817 0.701 -2.334
H -3.476 0.061 2.416
S -4.205 -1.448 0.768
H 2.536 1.824 1.605
C -1.643 -0.425 1.441
H 4.721 -0.108 0.548
H 4.245 2.285 1.169
H -2.857 -1.550 2.761
C 3.164 1.154 -0.411
H 3.010 -0.555 0.991
C -0.810 0.790 -1.946
C 3.691 0.203 0.634
C 0.745 0.574 -0.107
H -3.229 -3.605 1.188
C 1.782 1.020 -0.931
O -0.674 -0.489 2.175
H 0.014 1.490 -3.789
C -3.357 -2.972 0.313
H 2.313 1.694 -2.897
H 0.923 0.313 0.923
C 3.409 1.625 1.002
H -2.390 -2.761 -0.139
C 1.512 1.347 -2.257
H 3.881 1.489 -1.148
H -3.987 -3.484 -0.410
C 0.220 1.233 -2.759
C -0.545 0.458 -0.615
H -2.524 -0.053 -0.317
SMILES: CSCC(=O)Nc1cccc(C2CC2)c1

26
C11H10N2O3
C -0.482 0.345 -0.824
C -1.891 2.097 -2.852
H 3.985 0.225 0.890
O -2.832 2.869 -3.430
H -0.976 1.949 -3.389
H 2.011 -0.071 -0.243
N -3.935 2.950 -2.602
H 3.999 -1.209 -0.167
H -1.927 -1.146 1.032
H 5.124 -1.103 1.206
O 3.234 -1.514 1.739
C 0.001 -0.495 0.312
C -3.643 2.231 -1.551
C 4.127 -0.856 0.857
C 1.910 -1.360 1.497
C -0.318 -1.945 2.202
C 1.051 -2.036 2.371
C 1.387 -0.595 0.463
N -1.749 0.841 -0.695
C -0.855 -1.172 1.173
C -2.347 1.659 -1.648
O 0.204 0.587 -1.801
H -0.975 -2.484 2.868
H 1.483 -2.630 3.163
H -4.365 2.142 -0.756
H -2.223 0.721 0.182
SMILES: COc1cccc(C(=O)Nc2cnoc2)c1